Proton affinities, calculated (isolated molecules, 298.15 K, ±0.5 kcal/mol)

CCCC(O)CC(C)C:

ion formed	atom	proton affinity (kcal/mol)
CCCC([OH2+])CC(C)C	O	195.7

CCCC(O)CCN:

ion formed	atom	proton affinity (kcal/mol)
CCCC(O)CC[NH3+]	N	229.3